Enthalpies of isomers (calculated, isolated molecules, 298.15 K)

C9H13NO (±0.9 kJ/mol)

isomer	enthalpy above the lowest of these (kJ/mol)
C=CC/C=C/C=N/CC(C)=O	0
C=CC/C=C/C=N\CC(C)=O	12
C=CC/C=C\C=N\CC(C)=O	8
C=CC/C=C\C=N/CC(C)=O	22

C4H7BrN2O3 (±0.8 kJ/mol)

isomer	enthalpy above the lowest of these (kJ/mol)
O=[N+]([O-])[C@]1(O)NCC[C@H]1Br	2
O=[N+]([O-])[C@]1(O)NCC[C@@H]1Br	0

C8H14O4S2 (±1 kJ/mol)

isomer	enthalpy above the lowest of these (kJ/mol)
CS(=O)(=O)[C@H]1CC[C@H](C(=O)O)C[C@@H]1S	0
CS(=O)(=O)[C@H]1CC[C@@H](C(=O)O)C[C@@H]1S	5
CS(=O)(=O)[C@H]1CC[C@H](C(=O)O)C[C@H]1S	4
CS(=O)(=O)[C@H]1CC[C@@H](C(=O)O)C[C@H]1S	17

C13H19N2O4PS3 (±1.4 kJ/mol)

isomer	enthalpy above the lowest of these (kJ/mol)
CC(=O)[C@H]1SC[C@H](P(C)C)C[C@@H]1S(=O)(=O)c1cc(/C=N\O)sn1	0
CC(=O)[C@H]1SC[C@H](P(C)C)C[C@H]1S(=O)(=O)c1cc(/C=N\O)sn1	8
CC(=O)[C@H]1SC[C@H](P(C)C)C[C@@H]1S(=O)(=O)c1cc(/C=N/O)sn1	7
CC(=O)[C@H]1SC[C@H](P(C)C)C[C@H]1S(=O)(=O)c1cc(/C=N/O)sn1	0

C7H16O3 (±1.9 kJ/mol)

isomer	enthalpy above the lowest of these (kJ/mol)
CC(C)(C)C(O)(O)CCO	0
CC(C)CC(O)(O)CCO	10

C12H12O4 (±1.1 kJ/mol)

isomer	enthalpy above the lowest of these (kJ/mol)
CC(=O)O/C=C\C(=O)COc1ccccc1	3
CC(=O)O/C=C/C(=O)COc1ccccc1	0